## Electron affinities of radicals, calculated (gas phase, 298.15 K, ±2 kJ/mol)

radical	anion	electron affinity (kJ/mol)
O=C([CH]Cl)c1cccc(-c2ccccc2)c1	O=C([CH-]Cl)c1cccc(-c2ccccc2)c1	227.6
COc1cocc1C([NH])=O	COc1cocc1C([NH-])=O	294.3